**Calculated effects of one substituent (gas phase, 298.15 K, machine-learned potential, ±2 kJ/mol)**

Bond dissociation enthalpy

substituent,molecule,product,bond dissociation enthalpy (kJ/mol)
dimethylphosphino,CP(C)c1ccc([N+](=O)[O-])cc1,CP(C)c1[c]cc([N+](=O)[O-])cc1 + [H],469
diazomethyl,[N-]=[N+]=Cc1ccc([N+](=O)[O-])cc1,[N-]=[N+]=Cc1[c]cc([N+](=O)[O-])cc1 + [H],477
methyl,Cc1ccc([N+](=O)[O-])cc1,Cc1[c]cc([N+](=O)[O-])cc1 + [H],474
nitroamino,O=[N+]([O-])Nc1ccc([N+](=O)[O-])cc1,O=[N+]([O-])Nc1[c]cc([N+](=O)[O-])cc1 + [H],478
bromo,O=[N+]([O-])c1ccc(Br)cc1,O=[N+]([O-])c1c[c]c(Br)cc1 + [H],480
benzyl,O=[N+]([O-])c1ccc(Cc2ccccc2)cc1,O=[N+]([O-])c1c[c]c(Cc2ccccc2)cc1 + [H],474
fluoromethyl,O=[N+]([O-])c1ccc(CF)cc1,O=[N+]([O-])c1c[c]c(CF)cc1 + [H],474
nitro,O=[N+]([O-])c1ccc([N+](=O)[O-])cc1,O=[N+]([O-])c1[c]cc([N+](=O)[O-])cc1 + [H],487

substituent,molecule,product,bond dissociation enthalpy (kJ/mol)
methylsulfinyl,Cc1ccc(C(=O)CS(C)=O)cc1,Cc1ccc(C(=O)[CH]S(C)=O)cc1 + [H],393
acetoxy,CC(=O)OCC(=O)c1ccc(C)cc1,CC(=O)O[CH]C(=O)c1ccc(C)cc1 + [H],379
cyclobutyl,Cc1ccc(C(=O)CC2CCC2)cc1,Cc1ccc(C(=O)[CH]C2CCC2)cc1 + [H],382
4-pyridyl,Cc1ccc(C(=O)Cc2ccncc2)cc1,Cc1ccc(C(=O)[CH]c2ccncc2)cc1 + [H],359
H,CC(=O)c1ccc(C)cc1,[CH2]C(=O)c1ccc(C)cc1 + [H],405
methylsulfonyl,Cc1ccc(C(=O)CS(C)(=O)=O)cc1,Cc1ccc(C(=O)[CH]S(C)(=O)=O)cc1 + [H],413
4-fluorophenyl,Cc1ccc(C(=O)Cc2ccc(F)cc2)cc1,Cc1ccc(C(=O)[CH]c2ccc(F)cc2)cc1 + [H],350
chloro,Cc1ccc(C(=O)CCl)cc1,Cc1ccc(C(=O)[CH]Cl)cc1 + [H],378

Proton affinity

substituent,molecule,product,proton affinity (kJ/mol)
amino,CC(=O)OC1CCN(N)C(=O)C1,CC(=O)OC1CCN(N)C(=[OH+])C1,918
fluoro,CC(=O)OC1CCN(F)C(=O)C1,CC(=O)OC1CCN(F)C(=[OH+])C1,881
vinyl,C=CN1CCC(OC(C)=O)CC1=O,C=CN1CCC(OC(C)=O)CC1=[OH+],905
tert-butyl,CC(=O)OC1CCN(C(C)(C)C)C(=O)C1,CC(=O)OC1CCN(C(C)(C)C)C(=[OH+])C1,935
isopropyl,CC(=O)OC1CCN(C(C)C)C(=O)C1,CC(=O)OC1CCN(C(C)C)C(=[OH+])C1,937
chloro,CC(=O)OC1CCN(Cl)C(=O)C1,CC(=O)OC1CCN(Cl)C(=[OH+])C1,884
phenyl,CC(=O)OC1CCN(c2ccccc2)C(=O)C1,CC(=O)OC1CCN(c2ccccc2)C(=[OH+])C1,941
methylsulfonyl,CC(=O)OC1CCN(S(C)(=O)=O)C(=O)C1,CC(=O)OC1CCN(S(C)(=O)=O)C(=[OH+])C1,898